Conformers of C=C/C=C/[C@@H](O)CF, computed (isolated molecules, atoms numbered as in the SMILES, hydrogens last, machine-learned potential, ±0.4 kJ/mol)

conformer  shape                                                                     relative energy (kJ/mol)
1          C1-C2-C3-C4 -180°; C3-C4-C5-O6 -5°; C4-C5-O6-H15 175°; C4-C5-C7-F8 178°   0.00
2          C1-C2-C3-C4 180°; C3-C4-C5-O6 130°; C4-C5-O6-H15 169°; C4-C5-C7-F8 -176°  1.33
3          C1-C2-C3-C4 180°; C3-C4-C5-O6 6°; C4-C5-O6-H15 70°; C4-C5-C7-F8 -65°      4.43
4          C1-C2-C3-C4 -179°; C3-C4-C5-O6 123°; C4-C5-O6-H15 -48°; C4-C5-C7-F8 67°   6.04
5          C1-C2-C3-C4 -180°; C3-C4-C5-O6 -7°; C4-C5-O6-H15 -59°; C4-C5-C7-F8 60°    7.66